**Bonds broken and formed, calculated (isolated molecules, 298.15 K, bond dissociation enthalpies in kJ/mol, machine-learned potential, ±2 kJ/mol)**

C=Cc1cc(C(=O)OC)on1 + N → CN + C=Cc1cc(C(=O)O)on1; broken C-O in C=Cc1cc(C(=O)OC)on1 377.5, N-H in N 448.6; formed C-N in CN 352.4, O-H in C=Cc1cc(C(=O)O)on1 466.7; ΔH 826.1 - 819.1 = 7.0 kJ/mol

C=Cc1cc(C(C)(C)C)on1 + F → CF + C=Cc1cc(C(C)C)on1; broken C-C in C=Cc1cc(C(C)(C)C)on1 315.1, F-H in F 570.3; formed C-F in CF 461.5, C-H in C=Cc1cc(C(C)C)on1 353.8; ΔH 885.4 - 815.3 = 70.1 kJ/mol

C=Cc1cc(CC)on1 + Cl → CCCl + C=Cc1ccon1; broken C-C in C=Cc1cc(CC)on1 465.7, Cl-H in Cl 431.1; formed C-Cl in CCCl 354.2, C-H in C=Cc1ccon1 496.3; ΔH 896.8 - 850.5 = 46.3 kJ/mol